# Isomers (computed, gas phase, 298.15 K, machine-learned potential, ±0.011 eV)

## C9H15BrN3O2P

| isomer | enthalpy above the lowest of these (eV) |
| --- | --- |
| CC(=O)N[C@@H](CCO)[P@](C)c1nc[nH]c1Br | 0.000 |
| CC(=O)N[C@@H](CCO)[P@@](C)c1nc[nH]c1Br | 0.038 |

## C7H10O3

| isomer | enthalpy above the lowest of these (eV) |
| --- | --- |
| COC(=O)/C=C/C=C/CO | 0.000 |
| COC(=O)/C=C\C=C\CO | 0.053 |
| COC(=O)/C=C/C=C\CO | 0.070 |
| COC(=O)/C=C\C=C/CO | 0.157 |

## C16H14N2

| isomer | enthalpy above the lowest of these (eV) |
| --- | --- |
| C/N=C(/Cc1ccc(C#N)cc1)c1ccccc1 | 0.000 |
| C/N=C(\Cc1ccc(C#N)cc1)c1ccccc1 | 0.011 |

## C10H8ClNO

| isomer | enthalpy above the lowest of these (eV) |
| --- | --- |
| C=C/C=C(\Cl)C(=O)c1ccncc1 | 0.000 |
| C=C/C=C(/Cl)C(=O)c1ccncc1 | 0.087 |

## C11H8F4O

| isomer | enthalpy above the lowest of these (eV) |
| --- | --- |
| O=C(/C=C/c1ccc(F)cc1)CC(F)(F)F | 0.000 |
| O=C(/C=C\c1ccc(F)cc1)CC(F)(F)F | 0.221 |

## C10H11NO2

| isomer | enthalpy above the lowest of these (eV) |
| --- | --- |
| CC(=O)O/N=C/c1ccc(C)cc1 | 0.000 |
| CC(=O)O/N=C\c1ccc(C)cc1 | 0.081 |